**Bonds broken and formed, computed (isolated molecules, 298.15 K, bond dissociation enthalpies in kJ/mol, from a machine-learned potential, ±2 kJ/mol)**

CC(C)c1cc[nH]n1 + hydrogen peroxide, OO -> water, O + CC(CO)c1cc[nH]n1; broken H-C in CC(C)c1cc[nH]n1 426.2, O-O in hydrogen peroxide, OO 209.5; formed H-O in water, O 496.4, C-O in CC(CO)c1cc[nH]n1 405.7; ΔH 635.7 - 902.1 = -266.4 kJ/mol

C=CCN=[N+]=[N-] + hydrogen sulfide, S -> [N-]=[N+]=NCS + ethylene, C=C; broken C-C in C=CCN=[N+]=[N-] 385.3, S-H in hydrogen sulfide, S 380.5; formed C-S in [N-]=[N+]=NCS 276.1, C-H in ethylene, C=C 462.1; ΔH 765.8 - 738.2 = 27.6 kJ/mol

O=C(O)C(F)Cl + hydrogen fluoride, F -> O=C(O)F + FCCl; broken C-C in O=C(O)C(F)Cl 355.3, F-H in hydrogen fluoride, F 570.3; formed C-F in O=C(O)F 508.9, C-H in FCCl 413.9; ΔH 925.6 - 922.8 = 2.8 kJ/mol

CC(=O)OC(C)(C)CO + hydrogen chloride, Cl -> CC(=O)OC(C)(CO)CCl + hydrogen, [H][H]; broken C-H in CC(=O)OC(C)(C)CO 429.8, Cl-H in hydrogen chloride, Cl 431.1; formed C-Cl in CC(=O)OC(C)(CO)CCl 354.5, H-H in hydrogen, [H][H] 435.4; ΔH 860.9 - 789.9 = 71.0 kJ/mol